# Vibrations (computed, isolated molecules, harmonic)

## C[S@@](=O)[C@H](Br)CCS, C4H9BrOS2

Frequencies (harmonic, cm-1): 37, 73, 99, 149, 169, 198, 221, 234, 269, 326, 341, 402, 475, 612, 678, 689, 746, 829, 887, 944, 955, 995, 1052, 1109, 1111, 1175, 1210, 1228, 1299, 1329, 1338, 1389, 1458, 1471, 1479, 1483, 2698, 3032, 3053, 3067, 3089, 3107, 3123, 3161, 3166
Zero-point energy: 335 kJ/mol
Entropy at 298.15 K (vibrations below 60 cm^-1 counted as 60): 437.2 J/(mol K)
Rotational constants (GHz): 1.030, 0.734, 0.491

## C[S@@](=O)[C@@H](Br)CC[Si](C)(C)C, C7H17BrOSSi

Frequencies (harmonic, cm-1): 16, 38, 60, 69, 96, 129, 145, 149, 163, 165, 185, 189, 199, 212, 234, 261, 262, 292, 350, 362, 430, 610, 623, 656, 676, 689, 701, 706, 708, 762, 780, 803, 856, 863, 885, 933, 952, 962, 1040, 1064, 1103, 1130, 1164, 1209, 1273, 1289, 1290, 1298, 1331, 1334, 1376, 1456, 1457, 1459, 1461, 1461, 1471, 1472, 1473, 1477, 1487, 3011, 3026, 3027, 3027, 3032, 3048, 3059, 3081, 3094, 3108, 3109, 3110, 3111, 3111, 3112, 3154, 3168
Zero-point energy: 599 kJ/mol
Entropy at 298.15 K (vibrations below 60 cm^-1 counted as 60): 557.8 J/(mol K)
Rotational constants (GHz): 0.864, 0.297, 0.242

## C[S@@](=O)[C@H](Br)CCc1ccccc1, C10H13BrOS

Frequencies (harmonic, cm-1): 25, 39, 44, 59, 133, 141, 164, 195, 219, 267, 319, 358, 391, 394, 411, 423, 501, 574, 613, 628, 707, 712, 728, 763, 782, 861, 869, 933, 948, 955, 973, 989, 1006, 1018, 1019, 1050, 1096, 1104, 1128, 1158, 1174, 1182, 1200, 1215, 1235, 1306, 1330, 1333, 1356, 1376, 1387, 1451, 1470, 1479, 1487, 1497, 1534, 1632, 1654, 3027, 3046, 3054, 3084, 3098, 3107, 3153, 3165, 3166, 3176, 3187, 3196, 3208
Zero-point energy: 548 kJ/mol
Entropy at 298.15 K (vibrations below 60 cm^-1 counted as 60): 495.8 J/(mol K)
Rotational constants (GHz): 0.857, 0.316, 0.284

## C[S@@](=O)CC[C@H](Br)B(O)O, C4H10BBrO3S

Frequencies (harmonic, cm-1): 41, 77, 87, 155, 168, 179, 207, 216, 219, 268, 327, 344, 386, 455, 493, 599, 649, 670, 678, 709, 794, 848, 889, 945, 958, 969, 1013, 1055, 1078, 1096, 1144, 1166, 1191, 1224, 1296, 1335, 1345, 1366, 1394, 1444, 1457, 1474, 1480, 1495, 3041, 3044, 3046, 3087, 3108, 3120, 3153, 3162, 3559, 3832
Zero-point energy: 404 kJ/mol
Entropy at 298.15 K (vibrations below 60 cm^-1 counted as 60): 457.3 J/(mol K)
Rotational constants (GHz): 1.444, 0.414, 0.360

## C[S@@](=O)CC[C@@H](Br)C(N)=O, C5H10BrNO2S

Frequencies (harmonic, cm-1): 42, 55, 82, 140, 149, 180, 200, 226, 286, 295, 316, 348, 409, 501, 531, 599, 620, 643, 693, 704, 770, 843, 862, 949, 957, 967, 1032, 1085, 1107, 1133, 1185, 1203, 1247, 1301, 1334, 1343, 1373, 1428, 1451, 1454, 1473, 1497, 1646, 1774, 3046, 3049, 3062, 3100, 3114, 3154, 3155, 3162, 3521, 3680
Zero-point energy: 410 kJ/mol
Entropy at 298.15 K (vibrations below 60 cm^-1 counted as 60): 457.3 J/(mol K)
Rotational constants (GHz): 1.239, 0.487, 0.410

## C[S@@](=O)CC[C@H](Br)C(N)=O, C5H10BrNO2S

Frequencies (harmonic, cm-1): 43, 50, 79, 141, 155, 175, 206, 213, 219, 282, 328, 374, 404, 460, 533, 596, 620, 664, 693, 708, 772, 846, 871, 953, 958, 975, 1026, 1088, 1107, 1133, 1178, 1203, 1247, 1294, 1331, 1342, 1376, 1426, 1447, 1458, 1474, 1483, 1647, 1775, 3040, 3046, 3059, 3104, 3113, 3151, 3152, 3162, 3520, 3678
Zero-point energy: 409 kJ/mol
Entropy at 298.15 K (vibrations below 60 cm^-1 counted as 60): 459.7 J/(mol K)
Rotational constants (GHz): 1.475, 0.420, 0.381